Calculated bonds broken and formed (gas phase, 298.15 K, bond dissociation enthalpies in kJ/mol, ±2 kJ/mol):

CCc1ccnnc1 + OO -> O + CC(O)c1ccnnc1; broken H-C in CCc1ccnnc1 367.8, O-O in OO 209.5; formed H-O in O 496.4, C-O in CC(O)c1ccnnc1 348.8; ΔH 577.3 - 845.2 = -267.9 kJ/mol

CCc1ccnnc1C=NO + O -> CCO + ON=Cc1cccnn1; broken C-C in CCc1ccnnc1C=NO 426.0, O-H in O 496.4; formed C-O in CCO 392.7, C-H in ON=Cc1cccnn1 470.8; ΔH 922.4 - 863.5 = 58.9 kJ/mol